Geometry and vibrations, calculated (gas phase, Å, at the energy minimum):

N#C[C@@H]1CC[C@@H]2NC[C@H](C#N)[C@@]2(Br)CC1, C11H14BrN3

Vibrational wavenumbers, cm⁻¹: 53, 63, 92, 107, 121, 135, 160, 163, 173, 238, 276, 307, 326, 356, 404, 454, 492, 496, 513, 546, 560, 579, 632, 659, 753, 800, 843, 855, 892, 916, 964, 988, 1012, 1034, 1057, 1071, 1078, 1095, 1100, 1130, 1145, 1167, 1190, 1219, 1231, 1273, 1288, 1297, 1302, 1325, 1331, 1340, 1350, 1374, 1389, 1396, 1401, 1408, 1426, 1478, 1488, 1489, 1494, 1512, 1526, 2290, 2296, 2971, 3010, 3030, 3039, 3042, 3055, 3063, 3067, 3080, 3085, 3102, 3110, 3114, 3541
Zero-point energy: 6.523 eV
Entropy at 298.15 K (vibrations below 60 cm^-1 counted as 60): 502.6 J/(mol K)
Rotational constants (GHz): 0.831, 0.327, 0.312

29
N#C[C@@H]1CC[C@@H]2NC[C@H](C#N)[C@@]2(Br)CC1
N 4.61 -1.53 -0.86
C 3.49 -1.29 -0.65
C 2.09 -0.96 -0.39
C 1.45 -0.46 -1.70
C -0.07 -0.61 -1.81
C -0.89 -0.50 -0.53
N -2.30 -0.28 -0.86
C -2.94 0.42 0.27
C -1.83 0.58 1.33
C -2.00 1.72 2.22
N -2.14 2.61 2.94
C -0.52 0.55 0.52
Br -0.28 2.29 -0.34
C 0.67 0.21 1.41
C 2.03 0.08 0.74
H 1.61 -1.89 -0.07
H 1.89 -0.99 -2.54
H 1.73 0.59 -1.81
H -0.32 -1.57 -2.26
H -0.43 0.16 -2.50
H -0.82 -1.46 0.01
H -2.34 0.32 -1.67
H -3.32 1.39 -0.03
H -3.77 -0.16 0.68
H -1.82 -0.32 1.96
H 0.74 0.97 2.20
H 0.42 -0.73 1.90
H 2.74 -0.20 1.51
H 2.35 1.04 0.34

CO[C@@]1(C)COCSC1, C6H12O2S

Vibrational wavenumbers, cm⁻¹: 60, 138, 168, 199, 209, 275, 305, 332, 374, 397, 414, 444, 491, 579, 731, 765, 801, 871, 894, 949, 970, 991, 1024, 1093, 1121, 1137, 1173, 1183, 1219, 1223, 1277, 1295, 1321, 1340, 1345, 1395, 1412, 1468, 1477, 1478, 1494, 1501, 1507, 1514, 1521, 3006, 3009, 3020, 3044, 3047, 3083, 3112, 3120, 3123, 3136, 3141, 3149
Zero-point energy: 4.889 eV
Entropy at 298.15 K (vibrations below 60 cm^-1 counted as 60): 398.9 J/(mol K)
Rotational constants (GHz): 2.401, 1.058, 0.904

21
CO[C@@]1(C)COCSC1
C 2.08 0.42 -1.54
O 1.09 -0.51 -1.14
C 0.05 -0.00 -0.30
C -0.68 1.17 -0.93
C -0.88 -1.22 -0.20
O -1.98 -1.01 0.66
C -1.58 -0.86 2.00
S -0.67 0.67 2.29
C 0.63 0.33 1.08
H 2.60 0.86 -0.68
H 1.66 1.22 -2.15
H 2.79 -0.13 -2.14
H -1.59 1.38 -0.38
H -0.07 2.07 -0.92
H -0.93 0.93 -1.97
H -0.29 -2.07 0.15
H -1.28 -1.44 -1.18
H -0.96 -1.71 2.30
H -2.48 -0.82 2.61
H 1.24 -0.51 1.41
H 1.25 1.22 1.04

C=C(C)CSSCCC(C)=O, C8H14OS2

Vibrational wavenumbers, cm⁻¹: 32, 51, 61, 78, 113, 131, 136, 144, 178, 188, 236, 268, 333, 389, 428, 435, 469, 484, 544, 592, 659, 680, 764, 798, 836, 854, 919, 928, 937, 980, 1001, 1033, 1034, 1069, 1071, 1156, 1176, 1214, 1217, 1255, 1308, 1324, 1376, 1402, 1416, 1451, 1453, 1467, 1471, 1480, 1485, 1490, 1504, 1699, 1764, 3025, 3030, 3043, 3063, 3065, 3091, 3093, 3117, 3126, 3128, 3136, 3138, 3163, 3232
Zero-point energy: 5.605 eV
Entropy at 298.15 K (vibrations below 60 cm^-1 counted as 60): 498.8 J/(mol K)
Rotational constants (GHz): 1.064, 0.644, 0.466

25
C=C(C)CSSCCC(C)=O
C 0.09 2.52 0.90
C -1.09 2.04 0.50
C -2.40 2.45 1.11
C -1.15 1.02 -0.60
S -1.40 -0.62 0.16
S -1.57 -1.86 -1.44
C 0.16 -2.14 -1.95
C 1.11 -2.39 -0.79
C 1.68 -1.11 -0.20
C 2.12 -1.19 1.24
O 1.82 -0.11 -0.87
H 0.15 3.25 1.70
H 1.01 2.19 0.44
H -3.04 2.91 0.36
H -2.25 3.15 1.92
H -2.93 1.58 1.50
H -0.22 0.99 -1.16
H -1.99 1.20 -1.28
H 0.09 -3.01 -2.60
H 0.51 -1.29 -2.54
H 0.64 -2.99 -0.02
H 1.98 -2.95 -1.15
H 1.26 -1.39 1.87
H 2.83 -2.01 1.36
H 2.59 -0.25 1.53